Electron affinities of radicals, calculated (gas phase, 298.15 K, from a machine-learned potential, ±1.9 kJ/mol)

{"radical": "[CH2]C(=O)CO[N+](=O)[O-]", "anion": "[CH2-]C(=O)CO[N+](=O)[O-]", "electron_affinity_kj_per_mol": 234.3}